Bonds broken and formed (calculated, gas phase, 298.15 K, bond dissociation enthalpies in kJ/mol, from a machine-learned potential, ±2 kJ/mol):

CC(=O)Oc1coc(C#N)n1 + methane, C -> Cc1coc(C#N)n1 + acetic acid, CC(=O)O: ΔH -45.3 kJ/mol
  broken: C-O in CC(=O)Oc1coc(C#N)n1 447.0, C-H in methane, C 438.0
  formed: C-C in Cc1coc(C#N)n1 473.0, O-H in acetic acid, CC(=O)O 457.3

CC(=O)Oc1coc(C(C)C)n1 + hydrogen chloride, Cl -> CC(=O)Oc1coc(C(C)Cl)n1 + methane, C: ΔH 23.2 kJ/mol
  broken: C-C in CC(=O)Oc1coc(C(C)C)n1 317.5, Cl-H in hydrogen chloride, Cl 431.1
  formed: C-Cl in CC(=O)Oc1coc(C(C)Cl)n1 287.4, C-H in methane, C 438.0

CC(=O)Oc1coc(C(F)(F)F)n1 + ammonia, N -> CC(=O)Oc1coc(N)n1 + fluoroform, FC(F)F: ΔH -17.7 kJ/mol
  broken: C-C in CC(=O)Oc1coc(C(F)(F)F)n1 465.1, N-H in ammonia, N 448.6
  formed: C-N in CC(=O)Oc1coc(N)n1 485.3, C-H in fluoroform, FC(F)F 446.1

CC(=O)Oc1coc(C(N)=O)n1 + hydrogen bromide, Br -> NBr + CC(=O)Oc1coc(C=O)n1: ΔH 190.5 kJ/mol
  broken: N-C in CC(=O)Oc1coc(C(N)=O)n1 433.7, Br-H in hydrogen bromide, Br 364.7
  formed: N-Br in NBr 217.8, C-H in CC(=O)Oc1coc(C=O)n1 390.1

CC(=O)Oc1coc(Cc2ccccc2)n1 + hydrogen chloride, Cl -> CC(=O)Oc1nc(Cc2ccccc2)oc1Cl + hydrogen, [H][H]: ΔH 87.8 kJ/mol
  broken: C-H in CC(=O)Oc1coc(Cc2ccccc2)n1 513.8, Cl-H in hydrogen chloride, Cl 431.1
  formed: C-Cl in CC(=O)Oc1nc(Cc2ccccc2)oc1Cl 421.7, H-H in hydrogen, [H][H] 435.4